## Acidities of Oc1coc(Br)n1, computed (gas phase, 298.15 K, machine-learned potential, ±0.4 kcal/mol)

| ion formed | atom | deprotonation enthalpy (kcal/mol) |
| --- | --- | --- |
| [O-]c1coc(Br)n1 | O | 340.9 |